Calculated conformers (isolated molecules, atoms numbered as in the SMILES, hydrogens last, ±0.004 eV):

CNC(=O)O:

{"conformer": "1", "shape": "C1-N2-C3-O4 -7°; N2-C3-O5-H10 179°", "relative_energy_ev": 0.000}
{"conformer": "2", "shape": "C1-N2-C3-O4 -175°; N2-C3-O5-H10 179°", "relative_energy_ev": 0.058}
{"conformer": "3", "shape": "C1-N2-C3-O4 8°; N2-C3-O5-H10 -12°", "relative_energy_ev": 0.304}

COC(=O)N(C(=O)O)C(=O)OC:

{"conformer": "1", "shape": "C1-O2-C3-O4 1°; O2-C3-N5-C6 -178°; C3-N5-C6-O7 -179°; N5-C6-O8-H16 -1°; C3-N5-C9-O10 81°; hydrogen bond O8-H···O4 1.70 Å", "relative_energy_ev": 0.000}
{"conformer": "2", "shape": "C1-O2-C3-O4 -180°; O2-C3-N5-C6 -85°; C3-N5-C6-O7 12°; N5-C6-O8-H16 3°; C3-N5-C9-O10 167°; hydrogen bond O8-H···O10 1.69 Å", "relative_energy_ev": 0.224}
{"conformer": "3", "shape": "C1-O2-C3-O4 -2°; O2-C3-N5-C6 -87°; C3-N5-C6-O7 2°; N5-C6-O8-H16 1°; C3-N5-C9-O10 -3°", "relative_energy_ev": 0.225}
{"conformer": "4", "shape": "C1-O2-C3-O4 -8°; O2-C3-N5-C6 -45°; C3-N5-C6-O7 -17°; N5-C6-O8-H16 175°; C3-N5-C9-O10 135°", "relative_energy_ev": 0.238}